# Conformers of NC1(OC(=O)CO[C@H]2CSC[C@@H]2Br)CCSCC1, calculated (gas phase, atoms numbered as in the SMILES, hydrogens last, machine-learned potential, ±0.1 kcal/mol)

| conformer | shape | energy above the lowest (kcal/mol) |
| --- | --- | --- |
| 1 | H19-N1-C2-O3 -62°; N1-C2-O3-C4 -55°; C2-O3-C4-O5 1°; O3-C4-C6-O7 179°; C4-C6-O7-C8 76°; N1 on C2 axial; O3 on C2 equatorial; hydrogen bond N1-H···O5 2.24 Å | 0.00 |
| 2 | H19-N1-C2-O3 61°; N1-C2-O3-C4 -54°; C2-O3-C4-O5 -1°; O3-C4-C6-O7 6°; C4-C6-O7-C8 -75°; N1 on C2 axial; O3 on C2 equatorial; hydrogen bond N1-H···O5 2.23 Å | 0.67 |
| 3 | H19-N1-C2-O3 60°; N1-C2-O3-C4 -180°; C2-O3-C4-O5 -1°; O3-C4-C6-O7 -171°; C4-C6-O7-C8 -73°; N1 on C2 axial; O3 on C2 equatorial | 1.91 |
| 4 | H19-N1-C2-O3 -61°; N1-C2-O3-C4 177°; C2-O3-C4-O5 6°; O3-C4-C6-O7 4°; C4-C6-O7-C8 67°; N1 on C2 axial; O3 on C2 equatorial | 2.26 |
| 5 | H19-N1-C2-O3 62°; N1-C2-O3-C4 -52°; C2-O3-C4-O5 -4°; O3-C4-C6-O7 -96°; C4-C6-O7-C8 -73°; N1 on C2 axial; O3 on C2 equatorial; hydrogen bond N1-H···O5 2.24 Å | 2.50 |